**Electron affinities of radicals, computed (isolated molecules, 298.15 K, ±0.02 eV)**

radical	anion	electron affinity (eV)
[CH2]C(=O)NC1CC(=O)N(C(F)(F)F)C1	[CH2-]C(=O)NC1CC(=O)N(C(F)(F)F)C1	2.122
CC(=O)[N]C1CC(=O)N(C(F)(F)F)C1	CC(=O)[N-]C1CC(=O)N(C(F)(F)F)C1	3.431
CC(=O)NC1[CH]C(=O)N(C(F)(F)F)C1	CC(=O)NC1[CH-]C(=O)N(C(F)(F)F)C1	2.674
[CH2]C(=O)NC1CC(=O)N(C=O)C1	[CH2-]C(=O)NC1CC(=O)N(C=O)C1	2.123
CC(=O)[N]C1CC(=O)N(C=O)C1	CC(=O)[N-]C1CC(=O)N(C=O)C1	3.393
CC(=O)NC1[CH]C(=O)N(C=O)C1	CC(=O)NC1[CH-]C(=O)N(C=O)C1	2.776
[CH2]C(=O)NC1CC(=O)N(CN)C1	[CH2-]C(=O)NC1CC(=O)N(CN)C1	2.064
CC(=O)[N]C1CC(=O)N(CN)C1	CC(=O)[N-]C1CC(=O)N(CN)C1	3.206
CC(=O)NC1[CH]C(=O)N(CN)C1	CC(=O)NC1[CH-]C(=O)N(CN)C1	2.133
[CH2]C(=O)NC1CC(=O)N(Cl)C1	[CH2-]C(=O)NC1CC(=O)N(Cl)C1	2.064
CC(=O)[N]C1CC(=O)N(Cl)C1	CC(=O)[N-]C1CC(=O)N(Cl)C1	3.370
CC(=O)NC1[CH]C(=O)N(Cl)C1	CC(=O)NC1[CH-]C(=O)N(Cl)C1	2.536